Proton affinities (computed, gas phase, 298.15 K, from a machine-learned potential, ±2 kJ/mol)

OCC(Br)c1ccc(F)cc1

ion formed               atom  proton affinity (kJ/mol)
[OH2+]CC(Br)c1ccc(F)cc1  O     780.6

ON=CC1CCSCC1

ion formed         atom  proton affinity (kJ/mol)
ON=CC1CC[SH+]CC1   S     857.7
[OH2+]N=CC1CCSCC1  O     761.5

N#Cc1cnc(CN)cn1

ion formed            atom  proton affinity (kJ/mol)
N#Cc1cnc(C[NH3+])cn1  N     889.8
N#Cc1c[nH+]c(CN)cn1   N     885.6
N#Cc1cnc(CN)c[nH+]1   N     856.3
[NH+]#Cc1cnc(CN)cn1   N     797.0

CC(=O)CC(=O)CBr

ion formed           atom  proton affinity (kJ/mol)
CC(=[OH+])CC(=O)CBr  O     850.4

C=CCOC(=O)c1cccc([N+](=O)[O-])c1

ion formed                            atom  proton affinity (kJ/mol)
C=CCOC(=[OH+])c1cccc([N+](=O)[O-])c1  O     826.0
C=CC[OH+]C(=O)c1cccc([N+](=O)[O-])c1  O     740.4